Geometry of C=C/C=C\N[C@H](C=C)C(=O)O, C8H11NO2, computed (gas phase, Å, at the energy minimum)

22
C8H11NO2
H 1.13 -0.10 0.48
C -0.94 1.80 -0.33
H -0.17 1.97 -1.08
C -0.56 -1.14 -0.04
H 2.08 -1.72 -0.47
H 1.22 -4.19 -2.06
H -2.97 2.01 0.19
C -0.49 1.09 0.92
H -1.64 -1.03 0.02
H 2.94 -3.60 -1.71
C 0.52 1.97 1.63
C 1.38 -2.42 -0.92
H -1.35 0.96 1.58
C -2.20 2.18 -0.55
H -0.73 -2.86 -1.19
N 0.14 -0.19 0.68
O -0.07 2.90 2.40
H -2.49 2.67 -1.47
C -0.04 -2.16 -0.74
C 1.88 -3.46 -1.60
H 0.64 3.44 2.76
O 1.71 1.87 1.49

Rotational constants (GHz): 1.862, 0.548, 0.457